Calculated bond lengths and angles of C=C(C)C(=C)/C=C/B(O)O (gas phase, atoms numbered as in the SMILES, hydrogens last)

| bond | length (Å) |
| --- | --- |
| C1=C2 | 1.341 |
| C2-C3 | 1.501 |
| C2-C4 | 1.476 |
| C4=C5 | 1.345 |
| C4-C6 | 1.475 |
| C6=C7 | 1.342 |
| C7-B8 | 1.555 |
| B8-O9 | 1.370 |
| B8-O10 | 1.362 |

| angle | value (degrees) |
| --- | --- |
| C1-C2-C3 | 120.6 |
| C1-C2-C4 | 121.3 |
| C3-C2-C4 | 118.1 |
| C2-C4-C5 | 121.8 |
| C2-C4-C6 | 118.4 |
| C5-C4-C6 | 119.8 |
| C4-C6-C7 | 125.1 |
| C6-C7-B8 | 121.9 |
| C7-B8-O9 | 123.2 |
| C7-B8-O10 | 119.2 |
| O9-B8-O10 | 117.6 |